# Calculated bonds broken and formed (gas phase, 298.15 K, bond dissociation enthalpies in kJ/mol, machine-learned potential, ±2 kJ/mol)

N#CCCOC=CBr + Cl → N#CCCCl + OC=CBr: ΔH -19.8 kJ/mol
  broken: C-O in N#CCCOC=CBr 255.3, Cl-H in Cl 431.1
  formed: C-Cl in N#CCCCl 351.6, O-H in OC=CBr 354.6